# Electron affinities of radicals (computed, gas phase, 298.15 K, machine-learned potential, ±0.5 kcal/mol)

radical: anion; electron affinity (kcal/mol)
[CH2]C(=O)N=CCOC: [CH2-]C(=O)N=CCOC; 50.2
[NH]CO: [NH-]CO; 30.0
NC[O]: NC[O-]; 44.9
CC(COc1ccccc1)OC(=O)[CH]Br: CC(COc1ccccc1)OC(=O)[CH-]Br; 55.1
[CH2]S(=O)(=O)c1ccncc1SC: [CH2-]S(=O)(=O)c1ccncc1SC; 62.6